**Computed conformers (gas phase, atoms numbered as in the SMILES, hydrogens last, machine-learned potential, ±0.1 kcal/mol)**

**O=C[C@@H]1CC[C@H]1[N+](=O)[O-]**

conformer,shape,relative energy (kcal/mol)
1,O1-C2-C3-C4 92°; C5-C6-N7-O8 134°,0.00
2,O1-C2-C3-C4 99°; C5-C6-N7-O8 38°,1.11
3,O1-C2-C3-C4 100°; C5-C6-N7-O8 -27°,1.23

**CN(C)CS(=O)(=O)NCCN**

conformer,shape,relative energy (kcal/mol)
1,C1-N2-C4-S5 150°; N2-C4-S5-O6 58°; C4-S5-N8-C9 -65°; S5-N8-C9-C10 -172°; N8-C9-C10-N11 -60°,0.00
2,C1-N2-C4-S5 71°; N2-C4-S5-O6 -59°; C4-S5-N8-C9 99°; S5-N8-C9-C10 173°; N8-C9-C10-N11 -56°,0.78
3,C1-N2-C4-S5 -73°; N2-C4-S5-O6 38°; C4-S5-N8-C9 -66°; S5-N8-C9-C10 -171°; N8-C9-C10-N11 -59°,0.87
4,C1-N2-C4-S5 71°; N2-C4-S5-O6 -59°; C4-S5-N8-C9 -142°; S5-N8-C9-C10 -66°; N8-C9-C10-N11 -47°,1.13
5,C1-N2-C4-S5 -68°; N2-C4-S5-O6 62°; C4-S5-N8-C9 -107°; S5-N8-C9-C10 -79°; N8-C9-C10-N11 -50°,1.28